# Calculated torsional energies of CC#CCC(=S)C(F)(F)F (isolated molecules, the rest relaxed at each angle, atoms numbered as in the SMILES, hydrogens last, ±0.1 kcal/mol)

C3-C4-C5-S6 angle (degrees)	energy (kcal/mol)
0	0.0
15	0.1
30	0.6
45	1.3
60	1.6
75	1.3
90	1.0
105	1.1
120	0.8
135	1.1
150	1.7
165	2.5
180	2.9
195	2.5
210	1.7
225	1.1
240	0.8
255	1.1
270	1.0
285	1.3
300	1.6
315	1.3
330	0.6
345	0.1